## Geometry (computed, isolated molecules, Å, at the energy minimum)

### CC(C)O[C@@H](c1cccc(S)c1)N(O)c1ncn[nH]1, C12H16N4O2S

35
CC(C)O[C@@H](c1cccc(S)c1)N(O)c1ncn[nH]1 C12H16N4O2S
C -0.272 2.692 0.912
C -0.017 1.447 1.740
C 0.938 1.699 2.883
O 0.590 0.419 0.939
C -0.278 -0.212 0.045
C 0.087 0.048 -1.399
C 1.234 0.757 -1.735
C 1.541 0.966 -3.077
C 0.716 0.476 -4.080
C -0.437 -0.234 -3.742
S -1.547 -0.881 -4.950
C -0.746 -0.446 -2.400
N -0.286 -1.662 0.261
O 1.008 -2.209 0.031
C -0.672 -2.019 1.552
N -1.683 -1.500 2.216
C -1.671 -2.237 3.365
N -0.731 -3.155 3.444
N -0.091 -2.998 2.253
H -0.937 2.485 0.073
H -0.737 3.461 1.529
H 0.666 3.082 0.517
H -0.961 1.055 2.129
H 1.087 0.788 3.459
H 1.903 2.030 2.499
H 0.543 2.471 3.541
H -1.311 0.089 0.236
H 1.874 1.129 -0.951
H 2.434 1.514 -3.345
H 0.966 0.646 -5.118
H -0.844 -0.498 -6.019
H -1.636 -1.001 -2.130
H 0.923 -2.588 -0.849
H -2.379 -2.086 4.160
H 0.725 -3.528 2.012

Rotational constants (GHz): 0.532, 0.212, 0.173

### O=C(CO)C(O)O, C3H6O4

13
O=C(CO)C(O)O C3H6O4
O -0.594 -1.567 0.120
C -0.227 -0.416 0.190
C -1.090 0.644 0.812
O -2.278 0.109 1.319
C 1.125 -0.011 -0.395
O 0.796 0.897 -1.422
O 1.819 -1.116 -0.843
H -1.285 1.401 0.048
H -0.515 1.129 1.608
H -2.271 -0.830 1.097
H 1.742 0.480 0.362
H 1.607 1.095 -1.896
H 1.170 -1.815 -1.000

Rotational constants (GHz): 5.171, 1.772, 1.424